# Bond dissociation enthalpy by substituent, computed (isolated molecules, 298.15 K, ±0.5 kcal/mol)

substituent: molecule | product | bond dissociation enthalpy (kcal/mol)
acetyl: CC(=O)C(Cl)CCCN | CC(=O)C(Cl)[CH]CCN + [H] | 98.8
H: NCCCCCl | NCC[CH]CCl + [H] | 97.7
2-furyl: NCCCC(Cl)c1ccco1 | NCC[CH]C(Cl)c1ccco1 + [H] | 98.4
phenyl: NCCCC(Cl)c1ccccc1 | NCC[CH]C(Cl)c1ccccc1 + [H] | 97.8
isopropenyl: C=C(C)C(Cl)CCCN | C=C(C)C(Cl)[CH]CCN + [H] | 98.6
methyl: CC(Cl)CCCN | CC(Cl)[CH]CCN + [H] | 98.6
propynyl: CC#CC(Cl)CCCN | CC#CC(Cl)[CH]CCN + [H] | 98.7

methylsulfonyl: CS(=O)(=O)CNC(=O)c1cccc(O)c1 | CS(=O)(=O)CNC(=O)c1cc[c]c(O)c1 + [H] | 114.2
ethynyl: C#CCNC(=O)c1cccc(O)c1 | C#CCNC(=O)c1cc[c]c(O)c1 + [H] | 114.2
fluoro: O=C(NCF)c1cccc(O)c1 | O=C(NCF)c1cc[c]c(O)c1 + [H] | 115.2
carbamoyl: NC(=O)CNC(=O)c1cccc(O)c1 | NC(=O)CNC(=O)c1cc[c]c(O)c1 + [H] | 114.1
methylthio: CSCNC(=O)c1cccc(O)c1 | CSCNC(=O)c1cc[c]c(O)c1 + [H] | 114.1
amino: NCNC(=O)c1cccc(O)c1 | NCNC(=O)c1cc[c]c(O)c1 + [H] | 115.1
acetyl: CC(=O)CNC(=O)c1cccc(O)c1 | CC(=O)CNC(=O)c1cc[c]c(O)c1 + [H] | 114.2
hydroxymethyl: O=C(NCCO)c1cccc(O)c1 | O=C(NCCO)c1cc[c]c(O)c1 + [H] | 115.1
H: CNC(=O)c1cccc(O)c1 | CNC(=O)c1cc[c]c(O)c1 + [H] | 114.1
benzyl: O=C(NCCc1ccccc1)c1cccc(O)c1 | O=C(NCCc1ccccc1)c1cc[c]c(O)c1 + [H] | 114.2
ethyl: CCCNC(=O)c1cccc(O)c1 | CCCNC(=O)c1cc[c]c(O)c1 + [H] | 114.1
chloro: O=C(NCCl)c1cccc(O)c1 | O=C(NCCl)c1cc[c]c(O)c1 + [H] | 114.2
nitro: O=C(NC[N+](=O)[O-])c1cccc(O)c1 | O=C(NC[N+](=O)[O-])c1cc[c]c(O)c1 + [H] | 114.2
methoxy: COCNC(=O)c1cccc(O)c1 | COCNC(=O)c1cc[c]c(O)c1 + [H] | 114.2
hydroxy: O=C(NCO)c1cccc(O)c1 | O=C(NCO)c1cc[c]c(O)c1 + [H] | 114.1
cyclopropyl: O=C(NCC1CC1)c1cccc(O)c1 | O=C(NCC1CC1)c1cc[c]c(O)c1 + [H] | 114.3
formyl: O=CCNC(=O)c1cccc(O)c1 | O=CCNC(=O)c1cc[c]c(O)c1 + [H] | 114.2
cyano: N#CCNC(=O)c1cccc(O)c1 | N#CCNC(=O)c1cc[c]c(O)c1 + [H] | 114.2
trifluoromethyl: O=C(NCC(F)(F)F)c1cccc(O)c1 | O=C(NCC(F)(F)F)c1cc[c]c(O)c1 + [H] | 114.2
acetamido: CC(=O)NCNC(=O)c1cccc(O)c1 | CC(=O)NCNC(=O)c1cc[c]c(O)c1 + [H] | 113.8

methyl: CCCCc1cccs1 | CC[CH]Cc1cccs1 + [H] | 99.3
H: CCCc1cccs1 | C[CH]Cc1cccs1 + [H] | 99.1
hydroxy: OCCCc1cccs1 | OC[CH]Cc1cccs1 + [H] | 100.4
formyl: O=CCCCc1cccs1 | O=CC[CH]Cc1cccs1 + [H] | 99.4
4-methoxyphenyl: COc1ccc(CCCc2cccs2)cc1 | COc1ccc(C[CH]Cc2cccs2)cc1 + [H] | 99.6
4-chlorophenyl: Clc1ccc(CCCc2cccs2)cc1 | Clc1ccc(C[CH]Cc2cccs2)cc1 + [H] | 99.7